Enthalpies of isomers, calculated (isolated molecules, 298.15 K)

C14H24N2S2 (±0.3 kcal/mol)

{"isomer": "C1CS[C@@H](S[C@H]2CCC[C@@]34CCN[C@H]3NC[C@H]24)C1", "relative_enthalpy_kcal_per_mol": 40.1}
{"isomer": "C1CS[C@@H](S[C@@H]2CCC[C@]34CCN[C@@H]3NC[C@@H]24)C1", "relative_enthalpy_kcal_per_mol": 38.7}
{"isomer": "C1CS[C@@H](S[C@@H]2CCC[C@]34CCN[C@H]3NC[C@@H]24)C1", "relative_enthalpy_kcal_per_mol": 1.4}
{"isomer": "C1CS[C@@H](S[C@@H]2CCC[C@@]34CCN[C@@H]3NC[C@@H]24)C1", "relative_enthalpy_kcal_per_mol": 0.0}

C5H9N3O3 (±0.5 kcal/mol)

{"isomer": "O=C(NC1CCC1)N[N+](=O)[O-]", "relative_enthalpy_kcal_per_mol": 116.9}
{"isomer": "O=CN1CCN([N+](=O)[O-])CC1", "relative_enthalpy_kcal_per_mol": 112.7}
{"isomer": "N#C[C@@](N)(CCO)C[N+](=O)[O-]", "relative_enthalpy_kcal_per_mol": 112.2}
{"isomer": "C=CCNC(=O)[C@@H](N)[N+](=O)[O-]", "relative_enthalpy_kcal_per_mol": 105.6}
{"isomer": "NC(=O)N1CC[C@@H]([N+](=O)[O-])C1", "relative_enthalpy_kcal_per_mol": 83.7}
{"isomer": "CC(=O)N[C@@H](CC(N)=O)N=O", "relative_enthalpy_kcal_per_mol": 64.0}
{"isomer": "NC(=O)[C@@H](N)C(=O)NCC=O", "relative_enthalpy_kcal_per_mol": 19.9}
{"isomer": "NC(=O)CNC(=O)CC(N)=O", "relative_enthalpy_kcal_per_mol": 0.0}

C13H17N3O2S (±0.8 kcal/mol)

{"isomer": "CC(C)(C)c1cc(C#CNS(=O)(=O)C2CC2)ncn1", "relative_enthalpy_kcal_per_mol": 53.8}
{"isomer": "CC(C)(C)c1sc(NO)cc1NC(=O)c1cc[nH]c1", "relative_enthalpy_kcal_per_mol": 22.6}
{"isomer": "c1ncc(C[C@@H]2O[C@@H]3OC[C@H]4CCCC[C@]43S2)nn1", "relative_enthalpy_kcal_per_mol": 20.4}
{"isomer": "CO/C(=N/[C@@H]1CS[C@H]2CCCO[C@H]21)c1ccncn1", "relative_enthalpy_kcal_per_mol": 10.0}
{"isomer": "O=C(O[C@@H]1CC[C@@H]2CCN[C@H]3SC[C@]213)c1ccn[nH]1", "relative_enthalpy_kcal_per_mol": 0.0}

C8H12O3 (±0.2 kcal/mol)

{"isomer": "CC(=O)O/C=C/C=C\\CCO", "relative_enthalpy_kcal_per_mol": 2.3}
{"isomer": "CC(=O)O/C=C\\C=C/CCO", "relative_enthalpy_kcal_per_mol": 2.2}
{"isomer": "CC(=O)O/C=C\\C=C\\CCO", "relative_enthalpy_kcal_per_mol": 1.1}
{"isomer": "CC(=O)O/C=C/C=C/CCO", "relative_enthalpy_kcal_per_mol": 0.0}

C17H19N (±0.3 kcal/mol)

{"isomer": "C/N=C(/CCc1ccccc1)c1ccc(C)cc1", "relative_enthalpy_kcal_per_mol": 1.0}
{"isomer": "C/N=C(\\CCc1ccccc1)c1ccc(C)cc1", "relative_enthalpy_kcal_per_mol": 0.0}

C5H4ClNO2 (±0.19 kcal/mol)

{"isomer": "N#C/C=C\\C(=O)OCCl", "relative_enthalpy_kcal_per_mol": 2.5}
{"isomer": "N#C/C=C/C(=O)OCCl", "relative_enthalpy_kcal_per_mol": 0.0}

C13H16N2S2 (±0.7 kcal/mol)

{"isomer": "CC[C@@H]1CSCc2[nH]c3ncccc3c2SC1", "relative_enthalpy_kcal_per_mol": 4.0}
{"isomer": "c1nc2ccc(SCC3CCCCC3)nc2s1", "relative_enthalpy_kcal_per_mol": 0.0}

C16H24N2O2S (±0.3 kcal/mol)

{"isomer": "O=S(=O)(N[C@@H]1CNCC[C@@H]2CCCC[C@@H]21)c1ccccc1", "relative_enthalpy_kcal_per_mol": 2.3}
{"isomer": "O=S(=O)(N[C@@H]1CNCC[C@H]2CCCC[C@@H]21)c1ccccc1", "relative_enthalpy_kcal_per_mol": 1.5}
{"isomer": "O=S(=O)(N[C@@H]1CNCC[C@H]2CCCC[C@H]21)c1ccccc1", "relative_enthalpy_kcal_per_mol": 0.1}
{"isomer": "O=S(=O)(N[C@@H]1CNCC[C@@H]2CCCC[C@H]21)c1ccccc1", "relative_enthalpy_kcal_per_mol": 0.0}